## Proton affinities (calculated, gas phase, 298.15 K, from a machine-learned potential, ±0.03 eV)

### CS(=O)(=O)c1ccc2c(C=O)c[nH]c2c1

ion formed,atom,proton affinity (eV)
CS(=O)(=O)c1ccc2c(C=[OH+])c[nH]c2c1,O,9.085
CS(=O)(=[OH+])c1ccc2c(C=O)c[nH]c2c1,O,8.724

### CS(=O)(=O)c1ccc2c(CO)c[nH]c2c1

ion formed,atom,proton affinity (eV)
CS(=O)(=[OH+])c1ccc2c(CO)c[nH]c2c1,O,8.890

### CS(=O)(=O)c1ccc2c(Cl)c[nH]c2c1

ion formed,atom,proton affinity (eV)
CS(=O)(=[OH+])c1ccc2c(Cl)c[nH]c2c1,O,8.758